**Electron affinities of radicals (computed, gas phase, 298.15 K, ±0.02 eV)**

radical	anion	electron affinity (eV)
[O]CC1CCCC1[N+](=O)[O-]	O=[N+]([O-])C1CCCC1C[O-]	2.472
C[N]C(=O)C(N)N	C[N-]C(=O)C(N)N	2.883
CNC(=O)[C](N)N	CNC(=O)[C-](N)N	0.689
CNC(=O)C([NH])N	CNC(=O)C([NH-])N	1.497
CC(C)(N)[CH]C(=O)O	CC(C)(N)[CH-]C(=O)O	1.898
CC(C)(N)CC([O])=O	CC(C)(N)CC(=O)[O-]	3.601